# Calculated geometry and vibrations (isolated molecules, Å, at the energy minimum)

## CC(=O)Nc1cccc2cc(C(F)(F)F)[nH]c12, C11H9F3N2O

26
CC(=O)Nc1cccc2cc(C(F)(F)F)[nH]c12 C11H9F3N2O
C -0.4334 3.0364 2.6433
C -0.0194 1.9644 1.6672
O 0.8817 2.1595 0.8663
N -0.7261 0.8048 1.7565
C -0.5582 -0.4144 1.0580
C -1.0166 -1.5702 1.6722
C -0.9863 -2.8184 1.0319
C -0.4899 -2.9463 -0.2487
C -0.0050 -1.7991 -0.8897
C 0.5547 -1.5746 -2.1865
C 0.8275 -0.2396 -2.2590
C 1.4222 0.5308 -3.3812
F 2.5087 1.2136 -2.9936
F 0.5668 1.4335 -3.8812
F 1.7818 -0.2779 -4.3767
N 0.4484 0.3992 -1.1065
C -0.0393 -0.5418 -0.2391
H 0.4482 3.3487 3.1974
H -0.7908 3.8940 2.0776
H -1.2062 2.7195 3.3392
H -1.3962 0.7600 2.5040
H -1.4167 -1.5007 2.6759
H -1.3625 -3.6837 1.5578
H -0.4747 -3.9044 -0.7479
H 0.7237 -2.2983 -2.9637
H 0.7577 1.3051 -0.7734

Frequencies (harmonic, cm-1): 19, 38, 44, 79, 88, 99, 178, 212, 232, 251, 291, 307, 343, 396, 404, 495, 529, 534, 546, 567, 589, 597, 613, 631, 648, 661, 723, 728, 746, 774, 791, 830, 886, 890, 968, 970, 972, 1016, 1060, 1074, 1095, 1116, 1173, 1188, 1215, 1224, 1273, 1280, 1285, 1337, 1371, 1410, 1413, 1459, 1476, 1479, 1499, 1537, 1569, 1619, 1632, 1673, 1743, 3060, 3146, 3151, 3169, 3194, 3210, 3268, 3504, 3634
Zero-point energy: 497.8 kJ/mol
Entropy at 298.15 K (vibrations below 60 cm^-1 counted as 60): 510.7 J/(mol K)
Rotational constants (GHz): 0.650, 0.348, 0.238

## CC(=O)Oc1ccc([Si](C)(C)C)[nH]1, C9H15NO2Si

28
CC(=O)Oc1ccc([Si](C)(C)C)[nH]1 C9H15NO2Si
C 3.3537 3.6883 0.8870
C 2.2523 2.7291 0.5592
O 1.1874 3.0266 0.0802
O 2.6233 1.4711 0.8787
C 1.7955 0.3915 0.6795
C 2.1141 -0.9072 0.9769
C 0.9751 -1.6707 0.6120
C 0.0042 -0.8240 0.1070
Si -1.6946 -1.2052 -0.5331
C -1.9378 -3.0485 -0.3961
C -2.9726 -0.2968 0.4837
C -1.8397 -0.6530 -2.3124
N 0.5416 0.4518 0.1615
H 3.5896 3.6263 1.9470
H 4.2497 3.4193 0.3320
H 3.0391 4.6930 0.6304
H 3.0418 -1.2477 1.3992
H 0.8722 -2.7384 0.7081
H -1.8536 -3.3812 0.6388
H -2.9268 -3.3317 -0.7591
H -1.1974 -3.5885 -0.9870
H -2.9398 -0.6131 1.5266
H -3.9787 -0.4816 0.1037
H -2.8036 0.7813 0.4592
H -2.8442 -0.8356 -2.6980
H -1.6376 0.4150 -2.4125
H -1.1301 -1.1850 -2.9467
H 0.1168 1.3150 -0.1259

Frequencies (harmonic, cm-1): 11, 39, 58, 69, 71, 99, 147, 159, 163, 172, 187, 195, 206, 254, 286, 334, 353, 392, 434, 570, 599, 600, 638, 642, 675, 679, 703, 705, 754, 773, 773, 776, 854, 862, 863, 866, 930, 964, 1010, 1050, 1056, 1071, 1156, 1244, 1279, 1288, 1288, 1294, 1296, 1390, 1413, 1457, 1459, 1461, 1467, 1469, 1472, 1478, 1480, 1487, 1496, 1614, 1793, 3025, 3025, 3030, 3068, 3103, 3105, 3113, 3114, 3115, 3117, 3144, 3185, 3244, 3273, 3658
Zero-point energy: 593.0 kJ/mol
Entropy at 298.15 K (vibrations below 60 cm^-1 counted as 60): 539.9 J/(mol K)
Rotational constants (GHz): 1.414, 0.357, 0.313

## O=[N+]([O-])C[C@H]1CCC[C@](OC(F)(F)F)([N+](=O)[O-])CCS1, C9H13F3N2O5S

33
O=[N+]([O-])C[C@H]1CCC[C@](OC(F)(F)F)([N+](=O)[O-])CCS1 C9H13F3N2O5S
O -2.4616 2.6296 -2.4768
N -2.1799 1.7148 -3.2363
O -2.9666 1.1268 -3.9598
C -0.7497 1.2739 -3.2511
C -0.3638 0.7592 -1.8701
C -1.3218 -0.3323 -1.3917
C -0.8537 -1.0767 -0.1472
C -0.5179 -0.1345 1.0183
C 0.8408 -0.4132 1.6347
O 0.9486 -1.6300 2.3366
C -0.0228 -2.0177 3.1968
F -0.5066 -1.0160 3.9263
F 0.4939 -2.9236 3.9984
F -1.0562 -2.5718 2.5581
N 1.1926 0.7265 2.6295
O 0.8250 1.8494 2.3185
O 1.8753 0.4439 3.5905
C 2.0234 -0.4555 0.6634
C 2.0797 0.6415 -0.3999
S 1.3699 0.2271 -2.0206
H -0.6761 0.5051 -4.0146
H -0.1633 2.1472 -3.5204
H -0.3739 1.6120 -1.1922
H -1.4686 -1.0524 -2.1998
H -2.2931 0.1327 -1.1993
H -1.6260 -1.7796 0.1573
H 0.0140 -1.6787 -0.4144
H -1.2824 -0.1723 1.7912
H -0.4914 0.8990 0.6891
H 2.0108 -1.4334 0.1867
H 2.9228 -0.4213 1.2801
H 3.1250 0.8388 -0.6313
H 1.6535 1.5814 -0.0498

Frequencies (harmonic, cm-1): 32, 38, 46, 62, 66, 79, 102, 118, 141, 166, 182, 209, 214, 261, 267, 285, 310, 326, 360, 380, 397, 428, 438, 465, 472, 502, 530, 620, 630, 648, 653, 672, 686, 708, 739, 765, 810, 827, 863, 876, 883, 910, 934, 947, 993, 1004, 1048, 1070, 1083, 1093, 1133, 1146, 1193, 1197, 1211, 1212, 1227, 1254, 1270, 1291, 1300, 1312, 1320, 1336, 1347, 1361, 1368, 1376, 1401, 1406, 1410, 1415, 1464, 1482, 1485, 1490, 1513, 1521, 1614, 1623, 3027, 3062, 3067, 3070, 3080, 3089, 3102, 3104, 3118, 3119, 3124, 3156, 3175
Zero-point energy: 641.8 kJ/mol
Entropy at 298.15 K (vibrations below 60 cm^-1 counted as 60): 594.6 J/(mol K)
Rotational constants (GHz): 0.563, 0.169, 0.156

## NC(=O)[C@H]1CCN[C@H]1CS(N)(=O)=O, C6H13N3O3S

26
NC(=O)[C@H]1CCN[C@H]1CS(N)(=O)=O C6H13N3O3S
N -1.5958 -1.5863 -1.4451
C -0.7781 -0.5323 -1.6830
O -1.0654 0.3602 -2.4681
C 0.5110 -0.5066 -0.8875
C 1.6669 0.0525 -1.7357
C 1.7957 1.5368 -1.3061
N 0.6658 1.8377 -0.4181
C 0.3959 0.5610 0.2355
C -0.9127 0.6373 1.0010
S -1.1906 -0.6964 2.1301
N 0.0155 -0.5103 3.2300
O -2.4425 -0.4544 2.7698
O -0.9336 -1.9402 1.4614
H -1.4529 -2.1509 -0.6249
H -2.5091 -1.5607 -1.8635
H 0.7225 -1.4921 -0.4799
H 1.4407 -0.0359 -2.7949
H 2.5855 -0.4958 -1.5340
H 2.7208 1.6911 -0.7506
H 1.7909 2.2201 -2.1509
H -0.1321 2.0367 -1.0158
H 1.2060 0.3791 0.9478
H -1.7831 0.6365 0.3420
H -0.9385 1.5440 1.6037
H -0.3374 -0.1725 4.1137
H 0.5544 -1.3587 3.3233

Frequencies (harmonic, cm-1): 42, 65, 84, 108, 130, 161, 198, 207, 263, 287, 300, 337, 393, 418, 464, 474, 506, 553, 584, 615, 635, 663, 725, 752, 779, 804, 858, 880, 902, 924, 930, 991, 1017, 1052, 1082, 1092, 1117, 1126, 1157, 1164, 1198, 1218, 1245, 1261, 1296, 1312, 1321, 1334, 1359, 1391, 1405, 1450, 1458, 1489, 1507, 1514, 1595, 1639, 1742, 3035, 3056, 3065, 3075, 3113, 3122, 3129, 3139, 3473, 3539, 3568, 3652, 3705
Zero-point energy: 563.7 kJ/mol
Entropy at 298.15 K (vibrations below 60 cm^-1 counted as 60): 475.0 J/(mol K)
Rotational constants (GHz): 1.199, 0.527, 0.441